# Heats of reaction (calculated, isolated molecules, 298.15 K, ±0.03 eV)

reaction: type | heat of reaction (eV) | ΔG (eV)
CC(=O)C1CCN(S)CC1 + methane, C = CC1CCN(S)CC1 + acetaldehyde, CC=O: exchange of groups with methane | 0.553 | 0.467
CC(=O)C1CCN(S)CC1 + methane, C = ethane, CC + O=CC1CCN(S)CC1: exchange of groups with methane | 0.413 | 0.385
CC(=O)C1CCN(S)CC1 + hydrogen cyanide, C#N = CC(O)(C#N)C1CCN(S)CC1: addition of hydrogen cyanide to the carbonyl group | -0.468 | 0.042
CC(=O)C1CCN(S)CC1 + chlorine, ClCl = CC(=O)C1CCN(S)C(Cl)C1 + hydrogen chloride, Cl: chlorination of a saturated carbon | -1.536 | -1.508
C=C(C)C1CCC(c2ccc(N)cc2)C1 + hydrogen chloride, Cl = CC(C)(Cl)C1CCC(c2ccc(N)cc2)C1: addition of hydrogen chloride to the C=C bond | -0.784 | -0.262
C=C(C)C1CCC(c2ccc(N)cc2)C1 + hydrogen bromide, Br = CC(CBr)C1CCC(c2ccc(N)cc2)C1: addition of hydrogen bromide to the C=C bond | -0.697 | -0.201
C=C(C)C1CCC(c2ccc(N)cc2)C1 + 1,3-butadiene, C=CC=C = CC1(C2CCC(c3ccc(N)cc3)C2)CC=CCC1: Diels-Alder reaction with 1,3-butadiene | -1.632 | -0.927
C=C(C)C1CCC(c2ccc(N)cc2)C1 + nitric acid, O[N+](=O)[O-] = C=C(C)C1CCC(c2ccc(N)c([N+](=O)[O-])c2)C1 + water, O: nitration of the aromatic ring with nitric acid | -1.425 | -1.324